Electron affinities of radicals (calculated, gas phase, 298.15 K, machine-learned potential, ±0.5 kcal/mol)

{"radical": "CN(CCC(=O)c1ncccc1C(O)S(C)(=O)=O)C1CN1C[NH]", "anion": "CN(CCC(=O)c1ncccc1C(O)S(C)(=O)=O)C1CN1C[NH-]", "electron_affinity_kcal_per_mol": 30.2}
{"radical": "[CH2]C(=O)NCN(C)C=O", "anion": "[CH2-]C(=O)NCN(C)C=O", "electron_affinity_kcal_per_mol": 43.5}
{"radical": "COCS[CH]C(C)=O", "anion": "COCS[CH-]C(C)=O", "electron_affinity_kcal_per_mol": 44.7}
{"radical": "CN(CCC(=O)c1ncccc1[C](O)S(C)(=O)=O)C1CN1CN", "anion": "CN(CCC(=O)c1ncccc1[C-](O)S(C)(=O)=O)C1CN1CN", "electron_affinity_kcal_per_mol": 46.9}
{"radical": "C[C](CCC(F)(F)F)S(C)(=O)=O", "anion": "C[C-](CCC(F)(F)F)S(C)(=O)=O", "electron_affinity_kcal_per_mol": 48.1}
{"radical": "[CH2]C(=O)CSCOC", "anion": "[CH2-]C(=O)CSCOC", "electron_affinity_kcal_per_mol": 50.4}
{"radical": "N#Cc1ccc(C(=O)[C]2CO2)cc1", "anion": "N#Cc1ccc(C(=O)[C-]2CO2)cc1", "electron_affinity_kcal_per_mol": 50.9}
{"radical": "CS(=O)(=O)c1cccc(C(=O)[CH]C2CC2)c1", "anion": "CS(=O)(=O)c1cccc(C(=O)[CH-]C2CC2)c1", "electron_affinity_kcal_per_mol": 51.6}
{"radical": "COc1ccc2cc(C[O])c(F)c(C)c2c1", "anion": "COc1ccc2cc(C[O-])c(F)c(C)c2c1", "electron_affinity_kcal_per_mol": 52.7}
{"radical": "NC(C[CH]C(=O)O)OC(F)(F)F", "anion": "NC(C[CH-]C(=O)O)OC(F)(F)F", "electron_affinity_kcal_per_mol": 54.4}
{"radical": "[CH2]S(=O)(=O)C(O)c1cccnc1C(=O)CCN(C)C1CN1CN", "anion": "[CH2-]S(=O)(=O)C(O)c1cccnc1C(=O)CCN(C)C1CN1CN", "electron_affinity_kcal_per_mol": 59.2}
{"radical": "[CH2]S(=O)(=O)C(C)CCC(F)(F)F", "anion": "[CH2-]S(=O)(=O)C(C)CCC(F)(F)F", "electron_affinity_kcal_per_mol": 59.7}
{"radical": "[CH2]S(=O)(=O)c1cccc(C(=O)CC2CC2)c1", "anion": "[CH2-]S(=O)(=O)c1cccc(C(=O)CC2CC2)c1", "electron_affinity_kcal_per_mol": 60.3}
{"radical": "CN(C[CH]C(=O)c1ncccc1C(O)S(C)(=O)=O)C1CN1CN", "anion": "CN(C[CH-]C(=O)c1ncccc1C(O)S(C)(=O)=O)C1CN1CN", "electron_affinity_kcal_per_mol": 71.2}
{"radical": "C=CC[C](C(=O)O)C(=O)O", "anion": "C=CC[C-](C(=O)O)C(=O)O", "electron_affinity_kcal_per_mol": 71.8}
{"radical": "CC(=O)[N]CN(C)C=O", "anion": "CC(=O)[N-]CN(C)C=O", "electron_affinity_kcal_per_mol": 73.7}
{"radical": "NC(CCC([O])=O)OC(F)(F)F", "anion": "NC(CCC(=O)[O-])OC(F)(F)F", "electron_affinity_kcal_per_mol": 89.4}
{"radical": "C=CCC(C([O])=O)C(=O)O", "anion": "C=CCC(C(=O)[O-])C(=O)O", "electron_affinity_kcal_per_mol": 106.2}